Relaxed molecules, computed positions (Å). Atoms in no particular order

atom x y z
O1 0.562 -0.617 3.988
C2 -0.973 2.566 -0.594
S3 0.561 -0.470 2.565
H4 1.044 0.951 -0.882
C5 -1.036 -1.105 2.051
H6 1.654 -1.587 0.807
O7 -0.522 -0.891 -0.076
C8 0.036 -0.350 -2.289
C9 -0.576 2.022 -1.745
H10 -1.701 -1.361 2.865
H11 0.861 -1.065 -2.304
H12 2.691 -1.268 2.233
H13 1.506 -2.602 2.286
C14 -1.032 -0.877 -1.373
C15 1.717 -1.614 1.889
H16 1.280 1.365 -2.579
H17 -1.096 2.270 -2.664
N18 -1.480 -1.255 0.868
H19 -0.478 2.325 0.337
O20 0.769 0.811 1.963
H21 -0.401 -0.312 -3.283
H22 -1.798 3.263 -0.563
C23 0.542 1.031 -1.847
O24 -2.131 -1.227 -1.654

Bonds of each atom but hydrogen, with their lengths:
O1: S3 1.431
C2: C9 1.334, H19 1.082, H22 1.080
S3: O1 1.431, C5 1.794, C15 1.761, O20 1.431
C5: S3 1.794, H10 1.082, N18 1.272
O7: C14 1.394, N18 1.393
C8: H11 1.092, C14 1.502, H21 1.086, C23 1.536
C9: C2 1.334, H17 1.085, C23 1.497
C14: O7 1.394, C8 1.502, O24 1.187
C15: S3 1.761, H6 1.084, H12 1.089, H13 1.085
N18: C5 1.272, O7 1.393
O20: S3 1.431
C23: H4 1.091, C8 1.536, C9 1.497, H16 1.092
O24: C14 1.187

Double bonds: O1=S3, C2=C9, S3=O20, C5=N18, C14=O24

SMILES: C=CCCC(=O)O/N=C\S(C)(=O)=O

Atoms in the order of the SMILES: C2, C9, C23, C8, C14, O24, O7, N18, C5, S3, C15, O20, O1

---

atom x y z
O1 0.477 1.491 1.549
N2 0.819 -2.279 0.306
C3 -0.218 -1.599 1.153
H4 -1.430 1.706 -1.581
H5 1.834 1.614 -1.167
C6 -1.096 2.129 -0.635
H7 0.312 -1.207 2.017
H8 2.071 0.009 -0.475
H9 -1.839 -0.247 0.962
C10 1.340 0.671 -0.934
O11 1.849 -2.626 0.859
H12 -1.284 -0.896 -0.584
H13 -0.885 -2.402 1.462
H14 -0.572 3.064 -0.823
H15 0.966 0.215 -1.850
H16 -1.958 2.335 -0.002
O17 0.556 -2.469 -0.873
C18 -0.956 -0.522 0.384
P19 0.014 1.011 0.232

Bonds of each atom but hydrogen, with their lengths:
O1: P19 1.476
N2: C3 1.502, O11 1.219, O17 1.223
C3: N2 1.502, H7 1.087, H13 1.089, C18 1.515
C6: H4 1.089, H14 1.088, H16 1.089, P19 1.798
C10: H5 1.090, H8 1.088, H15 1.089, P19 1.798
O11: N2 1.219
O17: N2 1.223
C18: C3 1.515, H9 1.091, H12 1.088, P19 1.820
P19: O1 1.476, C6 1.798, C10 1.798, C18 1.820

Double bonds: O1=P19, N2=O17

SMILES: CP(C)(=O)CC[N+](=O)[O-]

Atoms in the order of the SMILES: C6, P19, C10, O1, C18, C3, N2, O17, O11